Distorted molecules, computed positions (bohr) and forces (hartree/bohr, ±0.00018). Atoms in the order of the SMILES, hydrogens last

O=C1OC[C@H]1c1ccccc1

Energy above the relaxed shape: 0.4159 hartree

O1: at (-1.523, 5.584, -0.903); force (-0.1076, 0.0694, -0.0783)
C2: at (-0.430, 4.469, 0.536); force (0.1090, 0.0067, 0.0337)
O3: at (0.525, 5.284, 2.833); force (-0.0700, 0.0282, 0.0201)
C4: at (1.952, 3.148, 3.163); force (0.0513, -0.0422, -0.0303)
C5: at (1.554, 2.646, 0.100); force (-0.0795, -0.1505, 0.1099)
C6: at (0.666, -0.244, -0.442); force (-0.1074, 0.1135, 0.0974)
C7: at (1.426, -1.760, -2.196); force (0.0421, -0.0763, -0.0366)
C8: at (0.330, -4.448, -2.738); force (-0.0647, 0.1474, 0.1295)
C9: at (-1.986, -4.787, -1.335); force (0.2100, 0.0371, -0.0990)
C10: at (-2.532, -2.895, 0.147); force (-0.2286, -0.0945, 0.0590)
C11: at (-2.235, -0.732, 1.041); force (0.3509, -0.2361, -0.3065)
H12: at (3.946, 3.994, 3.535); force (-0.0303, -0.0380, 0.0096)
H13: at (0.989, 1.406, 4.141); force (0.0280, 0.0411, -0.0014)
H14: at (3.177, 2.717, -0.665); force (0.1107, 0.0396, -0.0733)
H15: at (3.298, -1.047, -2.809); force (-0.0105, -0.0179, -0.0174)
H16: at (1.253, -5.240, -4.064); force (0.0531, -0.0746, -0.0923)
H17: at (-2.747, -6.294, -1.950); force (-0.0815, -0.1047, -0.0170)
H18: at (-4.704, -3.755, 0.503); force (0.0299, 0.0292, 0.0173)
H19: at (-2.854, 0.323, 1.917); force (-0.2050, 0.3225, 0.2754)

COC[C@](O)(C#N)CN(C)C

Energy above the relaxed shape: 0.0259 hartree

C1: at (-0.768, -7.049, 0.429); force (0.0001, 0.0001, 0.0000)
O2: at (-0.126, -4.469, 0.632); force (-0.0001, -0.0003, 0.0003)
C3: at (0.036, -3.304, -1.742); force (0.0046, 0.0013, 0.0009)
C4: at (1.039, -0.634, -1.363); force (0.0271, -0.0002, 0.0069)
O5: at (1.037, 0.559, -3.729); force (0.0020, -0.0033, 0.0054)
C6: at (3.824, -0.816, -0.305); force (-0.3001, 0.0192, -0.1118)
N7: at (5.702, -0.943, 0.401); force (0.2630, -0.0175, 0.0984)
C8: at (-0.674, 0.851, 0.461); force (0.0043, 0.0000, 0.0004)
N9: at (-0.327, 3.561, 0.101); force (-0.0001, 0.0000, 0.0000)
C10: at (-2.658, 4.935, 0.598); force (-0.0004, -0.0003, -0.0006)
C11: at (1.708, 4.569, 1.665); force (0.0004, -0.0003, -0.0002)
H12: at (0.652, -8.075, -0.665); force (-0.0001, 0.0000, 0.0000)
H13: at (-0.838, -7.808, 2.333); force (0.0000, -0.0001, 0.0001)
H14: at (-2.612, -7.288, -0.472); force (0.0000, 0.0000, -0.0001)
H15: at (-1.820, -3.155, -2.648); force (0.0002, 0.0002, 0.0001)
H16: at (1.305, -4.342, -3.005); force (-0.0004, 0.0001, 0.0000)
H17: at (0.735, 2.327, -3.325); force (0.0001, 0.0008, 0.0002)
H18: at (-0.364, 0.242, 2.413); force (-0.0002, 0.0001, -0.0001)
H19: at (-2.609, 0.377, -0.059); force (-0.0002, -0.0004, -0.0003)
H20: at (-3.282, 4.733, 2.566); force (-0.0001, 0.0001, 0.0003)
H21: at (-2.361, 6.934, 0.215); force (0.0000, 0.0001, 0.0001)
H22: at (-4.151, 4.248, -0.641); force (0.0003, 0.0002, 0.0002)
H23: at (3.473, 3.595, 1.276); force (-0.0002, 0.0002, 0.0001)
H24: at (1.961, 6.564, 1.234); force (0.0000, -0.0001, 0.0002)
H25: at (1.283, 4.374, 3.688); force (0.0001, 0.0000, -0.0002)

CC(=O)C/C=C/[C@H]1C[C@@H]1N(C)C

Energy above the relaxed shape: 0.0060 hartree

C1: at (6.698, -0.781, -2.846); force (-0.0007, 0.0005, 0.0000)
C2: at (5.240, -0.146, -5.207); force (-0.0002, -0.0004, 0.0002)
O3: at (5.954, 1.435, -6.698); force (0.0000, 0.0002, -0.0002)
C4: at (2.768, -1.558, -5.597); force (0.0001, 0.0007, 0.0001)
C5: at (0.718, -0.273, -4.115); force (0.0003, -0.0002, -0.0006)
C6: at (-0.443, -1.294, -2.122); force (-0.0002, 0.0000, 0.0005)
C7: at (-2.394, -0.015, -0.613); force (0.0000, -0.0002, 0.0003)
C8: at (-4.525, -1.535, 0.549); force (0.0000, 0.0006, -0.0001)
C9: at (-2.510, -0.454, 2.197); force (-0.0001, -0.0004, -0.0008)
N10: at (-3.144, 1.658, 3.759); force (-0.0016, -0.0014, 0.0000)
C11: at (-0.912, 3.170, 4.285); force (-0.0010, 0.0003, 0.0009)
C12: at (-4.331, 0.824, 6.089); force (-0.0373, -0.0245, -0.0105)
H13: at (5.430, -0.849, -1.224); force (0.0003, 0.0000, -0.0001)
H14: at (8.186, 0.596, -2.541); force (0.0001, 0.0000, 0.0000)
H15: at (7.529, -2.654, -3.060); force (0.0002, -0.0006, 0.0000)
H16: at (2.963, -3.509, -4.964); force (0.0000, -0.0004, 0.0001)
H17: at (2.345, -1.527, -7.611); force (0.0000, -0.0001, 0.0000)
H18: at (0.222, 1.625, -4.711); force (0.0000, 0.0001, 0.0001)
H19: at (0.061, -3.200, -1.542); force (0.0000, 0.0001, -0.0001)
H20: at (-2.886, 1.882, -1.193); force (0.0000, 0.0000, -0.0001)
H21: at (-4.534, -3.550, 0.221); force (0.0000, -0.0001, 0.0000)
H22: at (-6.353, -0.634, 0.628); force (0.0002, -0.0002, 0.0000)
H23: at (-1.123, -1.777, 2.962); force (0.0001, -0.0001, 0.0002)
H24: at (0.527, 2.106, 5.344); force (0.0003, -0.0001, 0.0002)
H25: at (-0.081, 3.806, 2.517); force (0.0001, 0.0000, -0.0005)
H26: at (-1.444, 4.819, 5.395); force (0.0001, -0.0001, 0.0000)
H27: at (-4.897, 2.461, 7.198); force (-0.0015, -0.0007, -0.0005)
H28: at (-6.174, -0.397, 5.605); force (0.0422, 0.0279, 0.0114)
H29: at (-3.058, -0.342, 7.249); force (-0.0015, -0.0012, -0.0006)